**Dissociation curves, computed (isolated molecules, molecules kept rigid in the shapes that they have in contact, zero with the same shapes far apart, ±0.4 kJ/mol)**

**CC(=C=O)CCl and Fc1ccccc1 (fluorobenzene), Cl···C**

distance (Å): energy (kJ/mol)
3.51: -12
3.71: -17
3.91: -19
4.11: -18
4.31: -16
4.61: -13
4.91: -10
5.41: -7
5.91: -4
6.91: -2
7.91: -1
9.91: 0

**[Br-] (bromide) and c1cc[nH]c1 (pyrrole), Br···H**

1.85: -54
2.05: -75
2.25: -79
2.45: -77
2.65: -71
2.95: -60
3.25: -51
3.75: -38
4.25: -29
5.25: -18
6.25: -12
8.25: -7

**C1CO1 (ethylene oxide) and Cc1ccccc1 (toluene), C···C**

3.13: -7
3.33: -16
3.53: -18
3.73: -17
3.93: -15
4.23: -11
4.53: -8
5.03: -5
5.53: -3
6.53: -1
7.53: 0
9.53: 0